# Computed reaction enthalpies from bond strengths (isolated molecules, 298.15 K, bond dissociation enthalpies in kcal/mol, ±0.5 kcal/mol)

C#CCSCC(N)=O + S → NC(=O)CSCS + C#C: ΔH 6.8 kcal/mol
  broken: C-C in C#CCSCC(N)=O 117.0, S-H in S 90.9
  formed: C-S in NC(=O)CSCS 67.9, C-H in C#C 133.2

CN(C)C(O)C=CC=O + OO → CN(C)C(O)O + O=CC=CO: ΔH -71.3 kcal/mol
  broken: C-C in CN(C)C(O)C=CC=O 97.0, O-O in OO 50.1
  formed: C-O in CN(C)C(O)O 99.4, C-O in O=CC=CO 119.0